Calculated conformers (isolated molecules, atoms numbered as in the SMILES, hydrogens last, from a machine-learned potential, ±0.004 eV)

N#CCSC(=O)CCC(=O)O

conformer,shape,energy above the lowest (eV)
1,C2-C3-S4-C5 81°; C3-S4-C5-O6 4°; S4-C5-C7-C8 -154°; C5-C7-C8-C9 66°; C7-C8-C9-O10 2°,0.000
2,C2-C3-S4-C5 80°; C3-S4-C5-O6 3°; S4-C5-C7-C8 -158°; C5-C7-C8-C9 66°; C7-C8-C9-O10 7°,0.000
3,C2-C3-S4-C5 179°; C3-S4-C5-O6 1°; S4-C5-C7-C8 -159°; C5-C7-C8-C9 66°; C7-C8-C9-O10 6°,0.029
4,C2-C3-S4-C5 -82°; C3-S4-C5-O6 1°; S4-C5-C7-C8 -153°; C5-C7-C8-C9 67°; C7-C8-C9-O10 6°,0.036
5,C2-C3-S4-C5 179°; C3-S4-C5-O6 0°; S4-C5-C7-C8 -179°; C5-C7-C8-C9 180°; C7-C8-C9-O10 -1°,0.078

N#CCSC(=O)CCF

conformer,shape,energy above the lowest (eV)
1,C2-C3-S4-C5 -79°; C3-S4-C5-O6 -4°; S4-C5-C7-C8 142°; C5-C7-C8-F9 -68°,0.000
2,C2-C3-S4-C5 179°; C3-S4-C5-O6 1°; S4-C5-C7-C8 -137°; C5-C7-C8-F9 68°,0.024
3,C2-C3-S4-C5 80°; C3-S4-C5-O6 4°; S4-C5-C7-C8 -170°; C5-C7-C8-F9 179°,0.030
4,C2-C3-S4-C5 -179°; C3-S4-C5-O6 0°; S4-C5-C7-C8 179°; C5-C7-C8-F9 180°,0.054
5,C2-C3-S4-C5 176°; C3-S4-C5-O6 -3°; S4-C5-C7-C8 -68°; C5-C7-C8-F9 -58°,0.078

N#CCSC(=O)CN

conformer,shape,energy above the lowest (eV)
1,C2-C3-S4-C5 82°; C3-S4-C5-O6 5°; S4-C5-C7-N8 -166°; C5-C7-N8-H13 62°,0.000
2,C2-C3-S4-C5 80°; C3-S4-C5-O6 3°; S4-C5-C7-N8 -176°; C5-C7-N8-H13 58°,0.000
3,C2-C3-S4-C5 -180°; C3-S4-C5-O6 0°; S4-C5-C7-N8 -180°; C5-C7-N8-H13 59°,0.023
4,C2-C3-S4-C5 -79°; C3-S4-C5-O6 -6°; S4-C5-C7-N8 155°; C5-C7-N8-H13 163°,0.048

N#CCSC(=O)COC(F)(F)F

conformer,shape,energy above the lowest (eV)
1,C2-C3-S4-C5 -81°; C3-S4-C5-O6 -2°; S4-C5-C7-O8 1°; C5-C7-O8-C9 -113°; C7-O8-C9-F10 56°,0.000
2,C2-C3-S4-C5 -177°; C3-S4-C5-O6 0°; S4-C5-C7-O8 4°; C5-C7-O8-C9 109°; C7-O8-C9-F10 -55°,0.016
3,C2-C3-S4-C5 -80°; C3-S4-C5-O6 -5°; S4-C5-C7-O8 167°; C5-C7-O8-C9 -90°; C7-O8-C9-F10 53°,0.073
4,C2-C3-S4-C5 -178°; C3-S4-C5-O6 2°; S4-C5-C7-O8 -171°; C5-C7-O8-C9 92°; C7-O8-C9-F10 68°,0.095
5,C2-C3-S4-C5 -179°; C3-S4-C5-O6 0°; S4-C5-C7-O8 180°; C5-C7-O8-C9 -180°; C7-O8-C9-F10 -180°,0.117

N#CCSC(=O)Cc1ccc(C(F)(F)F)cc1

conformer,shape,energy above the lowest (eV)
1,C2-C3-S4-C5 86°; C3-S4-C5-O6 -1°; S4-C5-C7-C8 -95°; C5-C7-C8-C9 -69°; C10-C11-C12-F13 49°,0.000
2,C2-C3-S4-C5 86°; C3-S4-C5-O6 0°; S4-C5-C7-C8 -95°; C5-C7-C8-C9 -67°; C10-C11-C12-F13 -32°,0.000
3,C2-C3-S4-C5 -177°; C3-S4-C5-O6 -2°; S4-C5-C7-C8 -98°; C5-C7-C8-C9 106°; C10-C11-C12-F13 -145°,0.016
4,C2-C3-S4-C5 176°; C3-S4-C5-O6 -3°; S4-C5-C7-C8 -98°; C5-C7-C8-C9 -73°; C10-C11-C12-F13 -38°,0.016
5,C2-C3-S4-C5 -179°; C3-S4-C5-O6 -3°; S4-C5-C7-C8 -98°; C5-C7-C8-C9 -83°; C10-C11-C12-F13 141°,0.019

N#Cc1ccc(CC(=O)SCBr)cc1

conformer,shape,energy above the lowest (eV)
1,C5-C6-C7-C8 70°; C6-C7-C8-O9 -74°; C7-C8-S10-C11 -178°; C8-S10-C11-Br12 -89°,0.000
2,C5-C6-C7-C8 104°; C6-C7-C8-O9 77°; C7-C8-S10-C11 178°; C8-S10-C11-Br12 89°,0.001
3,C5-C6-C7-C8 73°; C6-C7-C8-O9 -79°; C7-C8-S10-C11 -175°; C8-S10-C11-Br12 175°,0.059
4,C5-C6-C7-C8 102°; C6-C7-C8-O9 75°; C7-C8-S10-C11 177°; C8-S10-C11-Br12 180°,0.059
5,C5-C6-C7-C8 104°; C6-C7-C8-O9 73°; C7-C8-S10-C11 177°; C8-S10-C11-Br12 172°,0.060